Isomers, calculated (gas phase, 298.15 K)

C2H6NO5P (±0.4 kcal/mol)

{"isomer": "NCC(=O)OP(=O)(O)O", "delta_h_relative_to_the_lowest_isomer_listed_kcal_per_mol": 6.3}
{"isomer": "NC(=O)COP(=O)(O)O", "delta_h_relative_to_the_lowest_isomer_listed_kcal_per_mol": 0.0}

C7H16BrNOSi (±0.2 kcal/mol)

{"isomer": "CO/C(C[Si](C)(C)C)=N\\CBr", "delta_h_relative_to_the_lowest_isomer_listed_kcal_per_mol": 5.2}
{"isomer": "CO/C(C[Si](C)(C)C)=N/CBr", "delta_h_relative_to_the_lowest_isomer_listed_kcal_per_mol": 0.0}

C13H17NO3 (±0.7 kcal/mol)

{"isomer": "CC(=O)Oc1cccc(C(=O)NCC(C)C)c1", "delta_h_relative_to_the_lowest_isomer_listed_kcal_per_mol": 13.0}
{"isomer": "COC(=O)c1cccc(C(=O)NCC(C)C)c1", "delta_h_relative_to_the_lowest_isomer_listed_kcal_per_mol": 12.5}
{"isomer": "CC(C)(C)c1cccc(C(=O)OCC(N)=O)c1", "delta_h_relative_to_the_lowest_isomer_listed_kcal_per_mol": 8.3}
{"isomer": "CC(=O)OCNC(=O)c1cccc(C(C)C)c1", "delta_h_relative_to_the_lowest_isomer_listed_kcal_per_mol": 8.2}
{"isomer": "CC(C)(C)CNC(=O)c1cccc(C(=O)O)c1", "delta_h_relative_to_the_lowest_isomer_listed_kcal_per_mol": 0.0}

C6H12BrN (±0.18 kcal/mol)

{"isomer": "CN(C)C/C=C\\CBr", "delta_h_relative_to_the_lowest_isomer_listed_kcal_per_mol": 1.4}
{"isomer": "CN(C)C/C=C/CBr", "delta_h_relative_to_the_lowest_isomer_listed_kcal_per_mol": 0.0}